Computed enthalpies of isomers (isolated molecules, 298.15 K, machine-learned potential, ±0.012 eV)

C15H27BrClNO2:

isomer,ΔH relative to the lowest isomer listed (eV)
CC(C)[C@@H]1CC[C@@H](CCC[C@@]2(NO)CC[C@@H](Cl)O2)[C@@H]1Br,0.000
CC(C)[C@@H]1CC[C@@H](CCC[C@]2(NO)CC[C@H](Cl)O2)[C@H]1Br,0.019
CC(C)[C@@H]1CC[C@@H](CCC[C@@]2(NO)CC[C@H](Cl)O2)[C@H]1Br,0.075
CC(C)[C@@H]1CC[C@@H](CCC[C@]2(NO)CC[C@@H](Cl)O2)[C@H]1Br,0.047

C9H17OP:

isomer,ΔH relative to the lowest isomer listed (eV)
CP(C)/C=C/[C@@H](O)C1CCC1,0.000
CP(C)/C=C\[C@@H](O)C1CCC1,0.019

C8H10O3S:

isomer,ΔH relative to the lowest isomer listed (eV)
C=C[C@@H](S/C=C/C(C)=O)C(=O)O,0.000
C=C[C@@H](S/C=C\C(C)=O)C(=O)O,0.111

C12H11F3O3:

isomer,ΔH relative to the lowest isomer listed (eV)
COc1ccc(CC(=O)/C=C(/O)C(F)(F)F)cc1,0.576
COc1ccc(CC(=O)/C=C(\O)C(F)(F)F)cc1,0.000

C10H18O3S:

isomer,ΔH relative to the lowest isomer listed (eV)
C=C[C@@H](CCO)C[C@H](C=C)S(C)(=O)=O,0.000
C=C[C@@H](CCO)C[C@@H](C=C)S(C)(=O)=O,0.025

C13H19FN4O3S2:

isomer,ΔH relative to the lowest isomer listed (eV)
O=C(CNS(=O)(=O)c1nsc(F)n1)[C@@H]1CCN[C@@H]2CCC[C@H]2C1,0.057
O=C(CNS(=O)(=O)c1nsc(F)n1)[C@@H]1CCN[C@H]2CCC[C@@H]2C1,0.087
O=C(CNS(=O)(=O)c1nsc(F)n1)[C@@H]1CCN[C@H]2CCC[C@H]2C1,0.057
O=C(CNS(=O)(=O)c1nsc(F)n1)[C@@H]1CCN[C@@H]2CCC[C@@H]2C1,0.000

C13H17N3O2S:

isomer,ΔH relative to the lowest isomer listed (eV)
COC(=O)[C@@H]1Cc2cnnnc2[C@@H]2CCC[C@H](S)[C@H]12,0.223
COC(=O)[C@@H]1Cc2cnnnc2[C@H]2CCC[C@@H](S)[C@H]21,0.150
COC(=O)[C@@H]1Cc2cnnnc2[C@@H]2CCC[C@H](S)[C@@H]12,0.089
COC(=O)[C@@H]1Cc2cnnnc2[C@H]2CCC[C@@H](S)[C@@H]21,0.000

C12H12ClF3O2S:

isomer,ΔH relative to the lowest isomer listed (eV)
C#C[C@@]1(Cl)[C@H](C=C)CSC[C@@]1(CC(F)(F)F)C(=O)O,0.122
C#C[C@@]1(Cl)[C@H](C=C)CSC[C@]1(CC(F)(F)F)C(=O)O,0.120
C#C[C@@]1(Cl)[C@@H](C=C)CSC[C@@]1(CC(F)(F)F)C(=O)O,0.000
C#C[C@@]1(Cl)[C@@H](C=C)CSC[C@]1(CC(F)(F)F)C(=O)O,0.057